Bond dissociation enthalpies, computed (isolated molecules, 298.15 K, ±2 kJ/mol)

**O=[N+]([O-])CCCC1CC1**

{"bond": "C-H", "radicals_formed": "O=[N+]([O-])CCCC1[CH]C1 + hydrogen atom, [H]", "bond_dissociation_enthalpy_kj_per_mol": 455}
{"bond": "C-H", "radicals_formed": "O=[N+]([O-])CCC[C]1CC1 + hydrogen atom, [H]", "bond_dissociation_enthalpy_kj_per_mol": 444}
{"bond": "C-H", "radicals_formed": "O=[N+]([O-])C[CH]CC1CC1 + hydrogen atom, [H]", "bond_dissociation_enthalpy_kj_per_mol": 416}
{"bond": "C-C", "radicals_formed": "[CH2]CC[N+](=O)[O-] + [CH]1CC1", "bond_dissociation_enthalpy_kj_per_mol": 416}
{"bond": "C-H", "radicals_formed": "O=[N+]([O-])CC[CH]C1CC1 + hydrogen atom, [H]", "bond_dissociation_enthalpy_kj_per_mol": 407}
{"bond": "C-H", "radicals_formed": "O=[N+]([O-])[CH]CCC1CC1 + hydrogen atom, [H]", "bond_dissociation_enthalpy_kj_per_mol": 403}
{"bond": "C-C", "radicals_formed": "[CH2][N+](=O)[O-] + [CH2]CC1CC1", "bond_dissociation_enthalpy_kj_per_mol": 382}
{"bond": "C-C", "radicals_formed": "[CH2]C[N+](=O)[O-] + [CH2]C1CC1", "bond_dissociation_enthalpy_kj_per_mol": 371}
{"bond": "C-N", "radicals_formed": "O=[N+][O-] + [CH2]CCC1CC1", "bond_dissociation_enthalpy_kj_per_mol": 263}

**O=[N+]([O-])CCCCF**

{"bond": "C-F", "radicals_formed": "[CH2]CCC[N+](=O)[O-] + fluorine atom, [F]", "bond_dissociation_enthalpy_kj_per_mol": 474}
{"bond": "C-H", "radicals_formed": "O=[N+]([O-])CC[CH]CF + hydrogen atom, [H]", "bond_dissociation_enthalpy_kj_per_mol": 419}
{"bond": "C-H", "radicals_formed": "O=[N+]([O-])C[CH]CCF + hydrogen atom, [H]", "bond_dissociation_enthalpy_kj_per_mol": 418}
{"bond": "C-H", "radicals_formed": "O=[N+]([O-])CCC[CH]F + hydrogen atom, [H]", "bond_dissociation_enthalpy_kj_per_mol": 416}
{"bond": "C-H", "radicals_formed": "O=[N+]([O-])[CH]CCCF + hydrogen atom, [H]", "bond_dissociation_enthalpy_kj_per_mol": 407}
{"bond": "C-C", "radicals_formed": "[CH2]CC[N+](=O)[O-] + [CH2]F", "bond_dissociation_enthalpy_kj_per_mol": 387}
{"bond": "C-C", "radicals_formed": "[CH2]C[N+](=O)[O-] + [CH2]CF", "bond_dissociation_enthalpy_kj_per_mol": 384}
{"bond": "C-C", "radicals_formed": "[CH2][N+](=O)[O-] + [CH2]CCF", "bond_dissociation_enthalpy_kj_per_mol": 381}
{"bond": "C-N", "radicals_formed": "O=[N+][O-] + [CH2]CCCF", "bond_dissociation_enthalpy_kj_per_mol": 261}